Acidities (computed, gas phase, 298.15 K, ±0.5 kcal/mol):

NCc1ccc2ccc(F)nc2c1

ion formed: atom | deprotonation enthalpy (kcal/mol)
[NH-]Cc1ccc2ccc(F)nc2c1: N | 382.2

CCCC(=O)OCOC

CC[CH-]C(=O)OCOC: C | 365.5